# Computed electron affinities of radicals (gas phase, 298.15 K, ±2 kJ/mol)

radical,anion,electron affinity (kJ/mol)
CC(C)(C)CC#CC[S],CC(C)(C)CC#CC[S-],220
CC(C)CC#CCC[NH],CC(C)CC#CCC[NH-],90
CC(C)CC#CCC[O],CC(C)CC#CCC[O-],196